Geometry and vibrations (computed, gas phase, Å, at the energy minimum):

CS(=O)(=O)[C@@H]1CN[C@H](OC(F)(F)F)[C@H](O)C1, C7H12F3NO4S:

28
CS(=O)(=O)[C@@H]1CN[C@H](OC(F)(F)F)[C@H](O)C1
O 0.362 1.759 -3.273
C -0.645 -1.253 -0.903
H -0.223 -2.280 0.937
C -0.494 1.249 -0.436
H -1.685 1.564 1.253
H -1.575 0.329 -2.032
H -0.869 2.193 -0.819
H 0.550 1.389 -0.146
H -0.073 -1.944 -1.520
C -0.426 0.291 3.674
H -1.670 -1.619 -0.888
F 0.519 0.727 4.487
O 0.239 -0.668 -3.806
H 1.590 -0.805 1.330
S 0.497 0.388 -2.869
O 0.108 0.066 2.471
F -0.964 -0.810 4.212
H 2.355 0.915 -1.504
C -0.100 -1.281 0.512
N -1.331 0.820 0.676
F -1.405 1.209 3.636
C 2.136 0.164 -2.257
H 2.245 -0.835 -1.851
O 1.276 -0.960 0.434
H 2.769 0.304 -3.131
C -0.864 -0.290 1.407
C -0.632 0.164 -1.505
H -1.691 -0.787 1.911

Vibrational wavenumbers, cm⁻¹: 37, 40, 50, 75, 123, 146, 170, 197, 212, 222, 263, 287, 318, 335, 379, 402, 416, 419, 436, 467, 483, 513, 531, 573, 614, 639, 669, 673, 715, 793, 826, 856, 877, 920, 964, 971, 980, 985, 988, 1057, 1083, 1122, 1148, 1168, 1183, 1204, 1217, 1250, 1269, 1287, 1293, 1325, 1328, 1361, 1364, 1374, 1388, 1399, 1406, 1426, 1433, 1453, 1459, 1492, 1505, 1516, 3039, 3043, 3063, 3070, 3076, 3102, 3120, 3142, 3173, 3196, 3612, 3811
Zero-point energy: 5.798 eV
Entropy at 298.15 K (vibrations below 60 cm^-1 counted as 60): 521.8 J/(mol K)
Rotational constants (GHz): 1.254, 0.224, 0.219

CS(=O)(=O)[C@@H]1CN[C@H]2CC[C@@H]21, C7H13NO2S:

24
CS(=O)(=O)[C@@H]1CN[C@H]2CC[C@@H]21
C 2.573 -0.752 -0.928
H -0.115 1.485 1.212
H -1.806 2.661 0.196
O 1.541 -2.803 0.295
H -1.524 -0.215 -0.805
C -0.084 0.819 0.346
C -0.116 1.754 -0.894
C -1.508 0.479 0.042
H -0.992 -2.094 1.136
H 3.003 -1.385 -1.701
H 3.268 -0.642 -0.101
H 0.498 2.650 -0.864
H -2.334 2.031 -1.393
H 1.294 -0.383 1.589
H -2.786 -0.710 1.141
N -1.946 -0.160 1.272
H -0.652 -1.197 2.615
C 0.484 -0.491 0.869
H 0.029 1.220 -1.831
S 1.127 -1.599 -0.366
O 0.209 -1.679 -1.468
C -0.804 -1.098 1.544
C -1.645 1.898 -0.564
H 2.285 0.211 -1.341

Vibrational wavenumbers, cm⁻¹: 57, 91, 124, 193, 200, 247, 269, 274, 340, 373, 427, 485, 515, 552, 640, 676, 720, 772, 803, 838, 887, 915, 923, 947, 963, 972, 988, 1034, 1063, 1084, 1093, 1145, 1175, 1181, 1201, 1218, 1226, 1232, 1249, 1269, 1296, 1322, 1347, 1351, 1369, 1413, 1428, 1452, 1462, 1464, 1489, 1508, 1516, 3017, 3037, 3043, 3061, 3078, 3080, 3089, 3118, 3142, 3153, 3168, 3174, 3522
Zero-point energy: 5.546 eV
Entropy at 298.15 K (vibrations below 60 cm^-1 counted as 60): 419.8 J/(mol K)
Rotational constants (GHz): 1.717, 0.825, 0.672

CS(=O)(=O)[C@@H]1CN[C@H]2CC[C@H]21, C7H13NO2S:

24
CS(=O)(=O)[C@@H]1CN[C@H]2CC[C@H]21
C -1.839 1.590 0.936
H 2.472 0.416 -1.642
S 1.190 -1.457 -0.952
H 0.088 1.501 2.082
O 1.550 -2.752 -0.450
O 0.335 -1.356 -2.104
H -1.070 -1.010 1.834
H -0.797 -2.342 0.713
H 3.166 -1.160 -2.104
H 0.542 1.264 -0.878
H -1.972 1.022 -1.223
C -0.029 0.845 -0.052
C 2.692 -0.593 -1.307
H 0.008 2.833 0.926
C 0.444 -0.538 0.380
N -1.920 -0.724 -0.062
H -2.328 1.068 1.756
C -0.318 1.814 1.120
H -1.872 -1.201 -0.954
C -1.572 0.670 -0.277
H 3.319 -0.593 -0.420
H 1.183 -0.524 1.182
H -2.408 2.487 0.705
C -0.864 -1.260 0.792

Vibrational wavenumbers, cm⁻¹: 53, 68, 140, 156, 188, 236, 287, 294, 314, 369, 424, 501, 518, 648, 673, 733, 762, 765, 788, 847, 856, 900, 922, 933, 964, 968, 972, 1003, 1026, 1039, 1101, 1122, 1154, 1163, 1187, 1217, 1233, 1240, 1245, 1266, 1276, 1277, 1341, 1343, 1354, 1366, 1387, 1461, 1463, 1479, 1490, 1500, 1511, 3053, 3063, 3064, 3077, 3083, 3104, 3120, 3124, 3131, 3141, 3168, 3180, 3525
Zero-point energy: 5.540 eV
Entropy at 298.15 K (vibrations below 60 cm^-1 counted as 60): 422.1 J/(mol K)
Rotational constants (GHz): 1.990, 0.742, 0.669

CS(=O)(=O)[C@@H]1CN[C@@H]2CCC[C@H](/N=C\[C@H]3CCCSCC3)[C@H]2C1, C17H30N2O2S2:

53
CS(=O)(=O)[C@@H]1CN[C@@H]2CCC[C@H](/N=C\[C@H]3CCCSCC3)[C@H]2C1
H -2.802 0.104 1.101
H 0.198 -2.287 0.812
H -0.965 1.799 0.905
H 5.502 -1.336 2.357
C -0.439 -1.294 -2.263
H -2.150 3.076 0.807
S 4.306 -0.163 0.674
H 1.784 1.077 0.380
H -2.627 1.200 2.461
H 0.734 0.125 1.432
N 2.200 -2.790 0.783
C -0.714 1.867 -1.578
N 0.184 0.971 -1.662
H -4.573 2.502 1.762
H -5.090 3.363 -1.710
C 5.537 -0.336 1.935
C 2.770 -0.458 1.546
H 5.385 0.426 2.693
O 4.325 1.204 0.242
C 1.021 -2.285 0.083
C 2.582 -1.944 1.896
H -0.878 -0.364 -0.379
C -0.600 -2.729 -1.776
C 1.203 -0.849 -0.419
H 3.481 -2.356 2.356
H 1.490 -3.251 -1.764
S -5.165 1.475 -0.297
C -2.084 1.773 -0.939
C -4.383 2.951 -0.991
H -4.985 0.802 1.939
C 1.582 0.069 0.738
H -1.451 -2.785 -1.090
H -4.302 3.673 -0.177
H 0.350 -1.236 -3.018
H -2.464 0.761 -1.084
H -0.458 2.835 -2.012
C 0.653 -3.216 -1.058
H 0.517 -4.225 -0.669
C -4.404 1.507 1.344
O 4.525 -1.215 -0.284
H 1.791 -1.994 2.650
H -1.359 -0.939 -2.732
H 2.879 0.134 2.459
H 2.011 -0.844 -1.159
C -3.031 2.729 -1.664
H 2.973 -2.826 0.127
H 6.486 -0.180 1.427
C -1.984 2.018 0.584
H -3.188 2.351 -2.676
C -0.064 -0.357 -1.118
H -2.547 3.706 -1.768
H -0.833 -3.384 -2.617
C -2.928 1.144 1.411

Vibrational wavenumbers, cm⁻¹: 15, 30, 32, 44, 52, 63, 93, 118, 156, 164, 193, 197, 206, 220, 237, 255, 264, 287, 290, 297, 317, 337, 338, 354, 382, 386, 421, 428, 454, 463, 481, 497, 504, 524, 534, 550, 589, 633, 645, 681, 711, 756, 768, 783, 812, 828, 840, 853, 868, 879, 892, 896, 919, 920, 936, 950, 962, 968, 978, 986, 1007, 1025, 1034, 1052, 1056, 1068, 1081, 1091, 1098, 1117, 1137, 1142, 1147, 1160, 1168, 1174, 1182, 1189, 1214, 1220, 1227, 1230, 1244, 1256, 1268, 1285, 1290, 1295, 1300, 1323, 1329, 1333, 1337, 1344, 1348, 1356, 1357, 1364, 1373, 1378, 1380, 1383, 1386, 1389, 1398, 1401, 1405, 1414, 1419, 1462, 1462, 1464, 1469, 1482, 1484, 1490, 1490, 1492, 1494, 1501, 1504, 1521, 1699, 2963, 2971, 3001, 3014, 3015, 3015, 3022, 3023, 3024, 3030, 3032, 3035, 3046, 3048, 3059, 3063, 3063, 3068, 3072, 3075, 3078, 3082, 3087, 3089, 3099, 3102, 3107, 3167, 3177, 3504
Zero-point energy: 12.681 eV
Entropy at 298.15 K (vibrations below 60 cm^-1 counted as 60): 654.3 J/(mol K)
Rotational constants (GHz): 0.415, 0.108, 0.101

CS(=O)(=O)[C@@H]1CN[C@H]2CCC[C@@H](/N=C/[C@H]3CCCSCC3)[C@H]2C1, C17H30N2O2S2:

53
CS(=O)(=O)[C@@H]1CN[C@H]2CCC[C@@H](/N=C/[C@H]3CCCSCC3)[C@H]2C1
O 2.705 1.292 1.107
N -0.736 -0.325 -1.405
N -1.995 3.071 1.893
C 3.684 -3.567 -1.110
C -2.553 1.224 -1.923
S 3.047 -3.856 -2.779
H 3.248 -1.481 -0.817
C -3.718 2.003 -1.325
H 1.287 -1.620 -2.030
H 3.534 -2.392 0.651
C 0.394 2.482 1.483
H -1.219 -2.007 -0.305
H -4.468 1.305 -0.942
H 0.600 1.433 -0.415
C 0.706 -2.271 -1.377
C -2.521 2.114 0.903
C 1.431 -4.546 -2.351
C 3.041 -2.433 -0.325
H -0.363 2.889 -0.488
C 2.212 2.004 3.554
H -0.065 -3.212 -3.134
H 1.395 2.082 4.265
O 0.959 0.066 2.366
C -0.150 2.009 0.123
H -2.886 0.579 -2.737
C -0.749 2.651 2.510
H -4.047 3.463 0.248
H -0.516 -4.030 -1.648
C -1.417 1.191 0.357
C -3.226 2.898 -0.197
H -1.860 3.969 1.445
H -0.922 1.703 3.021
H 1.281 -3.529 0.311
H -2.634 -0.347 -0.479
H -1.172 0.453 1.125
H 4.747 -3.368 -1.248
H 3.598 -4.509 -0.564
H 2.659 2.973 3.347
H -1.815 1.912 -2.344
C -1.888 0.373 -0.854
C 0.312 -3.526 -2.159
H 1.574 -5.145 -1.451
H 1.263 -1.814 0.657
H -2.526 3.631 -0.614
H 2.966 1.312 3.921
C 1.533 -2.548 -0.104
C -0.524 -1.508 -0.998
H 0.955 3.411 1.364
H -4.208 2.604 -2.091
H -3.267 1.487 1.404
S 1.618 1.304 2.043
H -0.473 3.384 3.268
H 1.170 -5.236 -3.153

Vibrational wavenumbers, cm⁻¹: 21, 23, 35, 46, 56, 63, 92, 108, 155, 170, 176, 193, 200, 210, 218, 242, 259, 267, 274, 303, 320, 334, 338, 347, 353, 373, 403, 424, 452, 455, 475, 501, 503, 540, 550, 570, 601, 612, 651, 674, 707, 711, 745, 764, 787, 821, 834, 849, 859, 890, 893, 902, 920, 930, 939, 964, 967, 971, 992, 994, 1013, 1022, 1035, 1050, 1062, 1073, 1091, 1097, 1112, 1118, 1130, 1132, 1138, 1159, 1165, 1167, 1173, 1205, 1208, 1219, 1223, 1236, 1244, 1270, 1275, 1280, 1288, 1292, 1315, 1322, 1324, 1336, 1338, 1340, 1348, 1350, 1356, 1357, 1364, 1377, 1379, 1383, 1385, 1387, 1393, 1404, 1410, 1420, 1438, 1461, 1462, 1464, 1468, 1484, 1488, 1490, 1496, 1503, 1505, 1506, 1510, 1512, 1720, 2938, 2962, 2996, 3006, 3008, 3015, 3025, 3026, 3032, 3036, 3040, 3048, 3052, 3055, 3060, 3064, 3066, 3074, 3075, 3076, 3083, 3083, 3088, 3097, 3103, 3105, 3116, 3166, 3173, 3513
Zero-point energy: 12.676 eV
Entropy at 298.15 K (vibrations below 60 cm^-1 counted as 60): 659.5 J/(mol K)
Rotational constants (GHz): 0.319, 0.139, 0.103